Bond dissociation enthalpy by substituent (computed, gas phase, 298.15 K, machine-learned potential, ±2 kJ/mol)

substituent,molecule,product,bond dissociation enthalpy (kJ/mol)
isopropyl,CC(C)c1ccccc1Cc1ccccc1,CC(C)c1cc[c]cc1Cc1ccccc1 + [H],472
acetamido,CC(=O)Nc1ccccc1Cc1ccccc1,CC(=O)Nc1cc[c]cc1Cc1ccccc1 + [H],474
trifluoromethyl,FC(F)(F)c1ccccc1Cc1ccccc1,FC(F)(F)c1cc[c]cc1Cc1ccccc1 + [H],472
methoxy,COc1ccccc1Cc1ccccc1,COc1cc[c]cc1Cc1ccccc1 + [H],475
cyano,N#Cc1ccccc1Cc1ccccc1,N#Cc1cc[c]cc1Cc1ccccc1 + [H],472
carboxy,O=C(O)c1ccccc1Cc1ccccc1,O=C(O)c1cc[c]cc1Cc1ccccc1 + [H],471
chloro,Clc1ccccc1Cc1ccccc1,Clc1cc[c]cc1Cc1ccccc1 + [H],473
methylthio,CSc1ccccc1Cc1ccccc1,CSc1cc[c]cc1Cc1ccccc1 + [H],472
acetoxy,CC(=O)Oc1ccccc1Cc1ccccc1,CC(=O)Oc1cc[c]cc1Cc1ccccc1 + [H],474
bromo,Brc1ccccc1Cc1ccccc1,Brc1cc[c]cc1Cc1ccccc1 + [H],473
tert-butyl,CC(C)(C)c1ccccc1Cc1ccccc1,CC(C)(C)c1cc[c]cc1Cc1ccccc1 + [H],472
formyl,O=Cc1ccccc1Cc1ccccc1,O=Cc1cc[c]cc1Cc1ccccc1 + [H],470
cyclopropyl,c1ccc(Cc2ccccc2C2CC2)cc1,[c]1ccc(C2CC2)c(Cc2ccccc2)c1 + [H],472
acetyl,CC(=O)c1ccccc1Cc1ccccc1,CC(=O)c1cc[c]cc1Cc1ccccc1 + [H],472
amino,Nc1ccccc1Cc1ccccc1,Nc1cc[c]cc1Cc1ccccc1 + [H],475
fluoro,Fc1ccccc1Cc1ccccc1,Fc1cc[c]cc1Cc1ccccc1 + [H],475
H,c1ccc(Cc2ccccc2)cc1,[c]1cccc(Cc2ccccc2)c1 + [H],470
nitro,O=[N+]([O-])c1ccccc1Cc1ccccc1,O=[N+]([O-])c1cc[c]cc1Cc1ccccc1 + [H],474
hydroxymethyl,OCc1ccccc1Cc1ccccc1,OCc1cc[c]cc1Cc1ccccc1 + [H],472
hydroxy,Oc1ccccc1Cc1ccccc1,Oc1cc[c]cc1Cc1ccccc1 + [H],475

substituent,molecule,product,bond dissociation enthalpy (kJ/mol)
tert-butyl,COC(=O)C(O)C(C)(C)C,COC(=O)C([O])C(C)(C)C + [H],457
ethyl,CCC(O)C(=O)OC,CCC([O])C(=O)OC + [H],461
formyl,COC(=O)C(O)C=O,COC(=O)C([O])C=O + [H],458
methylthio,COC(=O)C(O)SC,COC(=O)C([O])SC + [H],443
methoxycarbonyl,COC(=O)C(O)C(=O)OC,COC(=O)C([O])C(=O)OC + [H],465
vinyl,C=CC(O)C(=O)OC,C=CC([O])C(=O)OC + [H],465
aminomethyl,COC(=O)C(O)CN,COC(=O)C([O])CN + [H],458
H,COC(=O)CO,COC(=O)C[O] + [H],460
isopropyl,COC(=O)C(O)C(C)C,COC(=O)C([O])C(C)C + [H],462
mercapto,COC(=O)C(O)S,COC(=O)C([O])S + [H],447
bromo,COC(=O)C(O)Br,COC(=O)C([O])Br + [H],464
trifluoromethyl,COC(=O)C(O)C(F)(F)F,COC(=O)C([O])C(F)(F)F + [H],471
methoxy,COC(=O)C(O)OC,COC(=O)C([O])OC + [H],455
chloro,COC(=O)C(O)Cl,COC(=O)C([O])Cl + [H],464
hydroxy,COC(=O)C(O)O,COC(=O)C([O])O + [H],447
carboxy,COC(=O)C(O)C(=O)O,COC(=O)C([O])C(=O)O + [H],471
hydroxymethyl,COC(=O)C(O)CO,COC(=O)C([O])CO + [H],463
fluoro,COC(=O)C(O)F,COC(=O)C([O])F + [H],455
acetamido,COC(=O)C(O)NC(C)=O,COC(=O)C([O])NC(C)=O + [H],458
dimethylamino,COC(=O)C(O)N(C)C,COC(=O)C([O])N(C)C + [H],462

substituent,molecule,product,bond dissociation enthalpy (kJ/mol)
carboxymethyl,CC(=O)CNC(=O)NCC(=O)O,CC(=O)C[N]C(=O)NCC(=O)O + [H],442
formyl,CC(=O)CNC(=O)NC=O,CC(=O)C[N]C(=O)NC=O + [H],455
H,CC(=O)CNC(N)=O,CC(=O)C[N]C(N)=O + [H],441
hydroxymethyl,CC(=O)CNC(=O)NCO,CC(=O)C[N]C(=O)NCO + [H],443
2-hydroxyethyl,CC(=O)CNC(=O)NCCO,CC(=O)C[N]C(=O)NCCO + [H],433
tert-butyl,CC(=O)CNC(=O)NC(C)(C)C,CC(=O)C[N]C(=O)NC(C)(C)C + [H],431
methoxymethyl,COCNC(=O)NCC(C)=O,COCNC(=O)[N]CC(C)=O + [H],436
aminomethyl,CC(=O)CNC(=O)NCN,CC(=O)C[N]C(=O)NCN + [H],430